## Geometry (calculated, gas phase, Å, at the energy minimum)

### CO[C@@H](C[C@H](C)c1cnoc1)c1ncc(Cl)[nH]1, C11H14ClN3O2

31
C11H14ClN3O2
N 1.5406 -0.9342 -1.4037
C -0.0915 0.1917 1.1246
N 1.2342 -2.7614 -0.1969
N -2.1443 3.0738 -1.5690
H -1.0093 0.4818 1.6439
H 3.3105 -1.6385 -2.4148
C 0.7821 -1.5196 -0.5032
C -2.4250 -1.8516 1.0603
H -2.0210 3.1608 0.4776
H 1.5492 2.0750 2.2485
C -0.4013 1.9915 -0.5880
H -2.7857 -2.7435 1.5634
C 0.8474 2.4794 1.5198
H 0.3533 1.3060 -2.5665
C 2.5351 -1.8429 -1.6995
H 1.2935 3.3625 1.0655
H 1.4329 1.1327 -0.0414
H -2.9452 -1.7382 0.1062
H -1.1068 -0.5801 -0.6150
O -1.0375 -2.0287 0.8568
C -0.4305 -0.9474 0.1637
Cl 3.2208 -4.4352 -0.8790
H -0.0485 2.7929 2.0582
H 0.7817 -3.4042 0.4290
H -2.6366 -0.9826 1.6860
O -1.3539 2.4708 -2.5405
C 2.3514 -2.9743 -0.9609
C -0.3351 1.8399 -1.9345
C -1.5745 2.7832 -0.4280
H 0.6008 -0.1926 1.8773
C 0.5133 1.4334 0.4600

Rotational constants (GHz): 0.719, 0.220, 0.202

### CO[C@@H](C[C@@H](N)O)C(=O)N[C@@H]1SCO[C@H]1C(C)(C)C, C12H24N2O4S

43
C12H24N2O4S
S 0.8243 2.9357 1.8497
H -2.8437 1.8830 1.3985
H -1.6846 -2.4924 -0.0417
H -3.9841 -3.2298 0.5059
C -3.5451 -2.1509 -1.0618
H 3.1570 -0.2718 1.9489
H 4.3646 0.8386 1.2884
H -0.8343 1.3742 -0.0874
N -3.3258 -3.1816 -2.0389
H 1.4489 1.5359 -0.9587
H -1.5878 -1.3454 -1.3818
C 3.7651 -0.0438 1.0731
H -2.7802 -3.9425 -1.6546
H 4.4633 -0.4558 -1.5411
O 2.7948 2.5275 0.2318
C 2.0586 -1.0771 -0.4337
H 3.2319 0.5671 -2.2846
H 1.4063 -0.9360 -1.2980
C -2.2022 -1.6672 -0.5401
H 4.4372 -0.8874 0.9136
C -0.9869 -0.2522 1.0950
H -4.0706 -1.3292 -1.5433
N -0.3288 0.8126 0.5801
H -3.8532 2.3372 0.0089
C 1.9459 3.5843 0.5666
H 2.5343 4.4026 0.9690
C -2.3414 -0.5246 0.4485
O -0.5397 -0.9887 1.9587
H 2.7131 -1.9235 -0.6440
C 0.9273 1.2733 1.1002
C 3.8207 0.4100 -1.3790
C -3.5135 1.5066 0.6202
H 1.3714 3.9164 -0.3023
H -3.0249 -0.8151 1.2502
C 1.9986 1.3844 -0.0167
H -4.3726 1.0231 1.0891
C 2.9108 0.1651 -0.1753
O -2.8457 0.6009 -0.2443
H 1.4420 -1.3362 0.4271
H 1.2149 0.5693 1.8755
H 4.4499 1.2843 -1.2229
H -4.2066 -3.5576 -2.3603
O -4.4095 -2.5233 0.0113

Rotational constants (GHz): 0.535, 0.187, 0.157

### CO[C@@H](C[C@@H](N)O)C(=O)N[C@H]1SCO[C@@H]1C(C)(C)C, C12H24N2O4S

43
C12H24N2O4S
H 1.7001 -3.8608 -0.2577
C 1.4070 -1.4206 -1.4003
N -2.5493 3.4288 3.0211
H 0.0121 3.1069 3.1887
H 0.6723 -4.7750 -1.3639
C -0.2409 0.2003 2.8876
H 0.7753 -2.7601 -3.7278
O 2.4787 -1.5120 -2.3191
H -1.3241 -1.6903 -0.8105
N 0.3253 0.5087 -0.3010
O -1.8644 0.8372 -0.8365
H 3.8610 -0.2691 -3.1392
C -0.9301 0.9594 -0.0625
C -0.0410 -2.7088 -3.0101
H 1.8163 -1.4380 -0.3779
H -1.1385 0.2746 3.5035
H -1.5801 5.0338 2.0012
H -0.6657 -1.8501 -3.2568
H -2.0450 1.3367 1.7057
C -1.4205 3.9905 2.2869
C -1.1773 3.1769 1.0184
H -1.9837 3.3487 0.3036
H -3.4019 3.5070 2.4788
C -1.1050 1.6788 1.2702
H 1.0316 0.7631 0.3717
C 0.7184 -0.0399 -1.5700
H -0.3178 -2.4562 0.4303
O -0.2995 4.0178 3.1307
H -0.6557 -3.6025 -3.1202
C 0.4912 -2.6344 -1.5805
H 3.7232 -0.1821 -1.3569
O -0.0363 1.4104 2.1709
C 3.1777 -0.3031 -2.2968
H -2.6805 3.9668 3.8681
C 1.3053 -3.8917 -1.2751
C -0.6756 -2.5405 -0.5981
H -0.1852 -0.1036 -2.1688
H -1.2782 -3.4465 -0.6672
H 0.6282 0.0534 3.5220
H -0.3390 -0.6466 2.2043
H -0.2484 3.5224 0.5612
H 2.1414 -3.9940 -1.9642
S 1.9187 1.0042 -2.4640

Rotational constants (GHz): 0.613, 0.176, 0.160

### CO[C@@H](CC1(C(=O)/N=C/c2nncs2)CNCNC1)C(C)=O, C13H19N5O3S

41
C13H19N5O3S
O 0.2873 -2.8052 1.9837
H -1.0908 -4.4897 0.6596
C -0.3893 2.8035 0.8338
H -0.5391 0.5276 3.6537
C -3.0886 5.3483 0.0680
C -1.0311 -3.5369 0.1417
N -1.9987 4.3773 1.7234
H -1.1294 0.2538 -0.8684
N 1.9692 -2.2142 -0.9871
N -2.9579 5.2774 1.3625
H -0.7601 -1.2260 3.4948
C -1.4400 3.8034 0.6925
H 2.4007 -2.8059 -2.9446
S -2.0527 4.3211 -0.8304
N 1.4614 -0.9556 -2.9710
H -0.3526 -3.6358 -0.7060
C 2.0346 -1.0064 -0.1650
H 2.2529 0.8030 -2.2227
H 3.3713 -1.4301 -2.3782
H 0.5641 -1.4027 -3.1060
C 1.3090 0.2535 -2.1769
C -0.4521 -0.5490 -0.5759
H 0.5361 0.8803 -2.6204
H -1.9613 -1.0577 0.8574
H -2.0124 -3.2464 -0.2307
H -0.5824 -1.3609 -1.2902
H 1.8511 -1.2517 0.8784
H -2.0449 -0.1072 2.9565
C 1.1462 1.3022 0.0425
C -0.4462 -2.5041 1.0707
N 0.0887 2.2252 -0.1930
C 0.9850 -0.0201 -0.6793
C -0.8607 -1.0508 0.8128
C -0.9645 -0.2595 3.0378
H 2.5847 -2.9188 -0.6002
C 2.3743 -1.8922 -2.3541
H -3.7987 6.0082 -0.4037
H 3.0156 -0.5195 -0.2259
O 2.1378 1.6284 0.6478
H -0.0629 2.5874 1.8497
O -0.3537 -0.1542 1.7623

Rotational constants (GHz): 0.444, 0.159, 0.137

### CO[C@@H](CC1(C(=O)/N=C\c2nncs2)CNCNC1)C(C)=O, C13H19N5O3S

41
C13H19N5O3S
O 2.4056 -0.0423 1.4891
H -1.5150 0.0030 -2.0735
H 0.8994 0.7816 -2.1809
C 1.1511 0.0641 -1.3871
N -4.4144 2.7080 -0.9804
H 2.9658 -0.6344 3.9364
H 0.6562 0.6685 2.1247
N -1.6343 1.3212 0.8041
C -1.2096 -0.7046 -1.2958
C 1.9273 -0.6498 4.2612
C -3.5764 3.5220 -2.8471
C -0.5009 1.3166 -0.0272
H -3.5522 1.8322 1.2066
H -0.7533 -1.1910 1.2422
C -0.0657 -0.0680 -0.4633
H -3.5784 3.9896 -3.8187
H 1.6633 0.3777 4.5135
C 3.1509 -1.1988 1.1423
H 1.9989 0.4633 -0.8365
S -2.1304 3.0539 -2.0615
O 0.3182 -2.1064 3.2757
C 0.3762 -1.7532 -2.7453
H 0.1248 -1.0518 -3.5544
H -2.0755 -0.8997 -0.6636
N -4.6726 3.2917 -2.1798
C -2.7410 1.8576 0.4852
O 0.1054 2.3362 -0.2758
H 2.7978 -1.6407 0.2094
N 1.4778 -1.2537 -1.9260
H 1.8087 -1.2897 5.1296
C 0.1997 -0.9432 0.7751
H 2.3199 -1.1924 -2.4841
H 0.6673 -2.7036 -3.1878
N -0.8243 -1.9377 -1.9638
H -0.6682 -2.6665 -1.2787
C -3.1363 2.5032 -0.7749
C 1.0627 -0.3121 1.8574
H 4.1800 -0.8719 1.0213
H 3.1133 -1.9570 1.9309
H 0.6437 -1.8831 0.4495
C 1.0346 -1.1386 3.1521

Rotational constants (GHz): 0.451, 0.161, 0.140

### CO[C@@H](C[C@@H]1CCCN1)c1ccno1, C10H16N2O2

30
C10H16N2O2
H 0.7249 -0.7439 -3.0589
H 1.3464 -0.0159 -0.1867
H -1.6072 -0.3710 0.6594
H 1.3320 -3.6329 -0.7860
H 3.2511 -1.8544 -1.9170
H -0.4031 -2.1622 -1.0351
C 0.0348 0.8084 2.4980
O 0.0420 2.4667 1.0347
C 1.4380 -0.6626 -2.2360
N 0.8470 2.8812 2.0934
H 2.0222 -2.6709 -2.8653
C 2.1773 -1.9983 -2.0237
C 1.5604 -2.5713 -0.7247
H -1.2606 -0.0306 -1.7697
H 2.2456 -2.4268 0.1110
C -0.4309 1.2360 1.2984
H 2.1093 0.1647 -2.4609
H 1.3994 1.9885 3.8587
H -0.1583 -0.1341 2.9754
C 0.6674 -0.4537 -0.9263
H -2.8210 2.0980 1.8977
H -0.2903 1.3996 -1.4376
O -2.4443 1.3906 -0.0213
C -1.3054 0.6036 0.2608
H -4.1729 2.0857 0.7469
H -3.6146 0.5627 1.4767
C -3.3014 1.5380 1.0918
C -0.5649 0.4158 -1.0549
C 0.8346 1.8908 2.9469
N 0.3427 -1.8019 -0.4457

Rotational constants (GHz): 1.038, 0.442, 0.371